**Bond dissociation enthalpies, calculated (gas phase, 298.15 K, ±0.5 kcal/mol)**

CCCC=CC(=O)CC:

bond,radicals formed,bond dissociation enthalpy (kcal/mol)
C-C,methyl radical ([CH3]) + [CH2]CC=CC(=O)CC,89.9
C-C,ethyl radical ([CH2]C) + [CH2]C=CC(=O)CC,71.6
C-C,[CH2]CC + [CH]=CC(=O)CC,101.1
C-C,[CH]=CCCC + CC[C]=O,96.7
C-C,CCCC=C[C]=O + ethyl radical ([CH2]C),82.9
C-C,[CH2]C(=O)C=CCCC + methyl radical ([CH3]),84.2
C-H,[CH2]CCC=CC(=O)CC + hydrogen atom ([H]),101.5
C-H,C[CH]CC=CC(=O)CC + hydrogen atom ([H]),99.0
C-H,CC[CH]C=CC(=O)CC + hydrogen atom ([H]),82.5
C-H,CCC[C]=CC(=O)CC + hydrogen atom ([H]),107.0
C-H,CCCC=[C]C(=O)CC + hydrogen atom ([H]),109.6
C-H,C[CH]C(=O)C=CCCC + hydrogen atom ([H]),90.8
C-H,[CH2]CC(=O)C=CCCC + hydrogen atom ([H]),101.5

CCCC=CC(=O)CN:

bond,radicals formed,bond dissociation enthalpy (kcal/mol)
C-C,methyl radical ([CH3]) + [CH2]CC=CC(=O)CN,90.0
C-C,ethyl radical ([CH2]C) + [CH2]C=CC(=O)CN,71.6
C-C,[CH2]CC + [CH]=CC(=O)CN,101.1
C-C,[CH]=CCCC + NC[C]=O,96.4
C-C,CCCC=C[C]=O + [CH2]N,76.4
C-N,[CH2]C(=O)C=CCCC + amino radical ([NH2]),80.3
C-H,[CH2]CCC=CC(=O)CN + hydrogen atom ([H]),101.5
C-H,C[CH]CC=CC(=O)CN + hydrogen atom ([H]),99.1
C-H,CC[CH]C=CC(=O)CN + hydrogen atom ([H]),82.4
C-H,CCC[C]=CC(=O)CN + hydrogen atom ([H]),106.8
C-H,CCCC=[C]C(=O)CN + hydrogen atom ([H]),109.1
C-H,CCCC=CC(=O)[CH]N + hydrogen atom ([H]),75.0
N-H,CCCC=CC(=O)C[NH] + hydrogen atom ([H]),100.0